# Electron affinities of radicals (calculated, isolated molecules, 298.15 K, ±2 kJ/mol)

radical                    anion                      electron affinity (kJ/mol)
CCC1=Cc2cccc(N(C)C)c2[N]1  CCc1cc2cccc(N(C)C)c2[n-]1  221.6